Bond lengths and angles (calculated, isolated molecules, atoms numbered as in the SMILES, hydrogens last)

C#Cc1c(F)cccc1[P@](C)CC(=O)OC

bond	length (Å)
C1#C2	1.207
C2-C3	1.427
C3:C4	1.392
C4-F5	1.337
C4:C6	1.382
C6:C7	1.388
C7:C8	1.393
C8:C9	1.394
C9-P10	1.833
P10-C11	1.832
P10-C12	1.868
C12-C13	1.495
C13=O14	1.208
C13-O15	1.342
O15-C16	1.431
C9:C3	1.411
C1-H17	1.062
C6-H18	1.080
C7-H19	1.081
C8-H20	1.079
C11-H21	1.089
C11-H22	1.090
C11-H23	1.089
C12-H24	1.089
C12-H25	1.087
C16-H26	1.088
C16-H27	1.084
C16-H28	1.086

angle	value (degrees)
C1-C2-C3	179.8
C2-C3-C4	119.6
C2-C3-C9	121.8
C4-C3-C9	118.6
C3-C4-F5	118.6
C3-C4-C6	122.8
F5-C4-C6	118.6
C4-C6-C7	118.3
C6-C7-C8	120.5
C7-C8-C9	121.0
C8-C9-P10	123.3
C8-C9-C3	118.9
P10-C9-C3	117.9
C9-P10-C11	101.7

C#Cc1c(F)ncc2c([C@H](C)C(=O)O)cnnc12

bond	length (Å)
C1#C2	1.205
C2-C3	1.421
C3:C4	1.379
C4-F5	1.324
C4:N6	1.330
N6:C7	1.314
C7:C8	1.419
C8:C9	1.414
C9-C10	1.510
C10-C11	1.525
C10-C12	1.517
C12=O13	1.202
C12-O14	1.345
C9:C15	1.373
C15:N16	1.358
N16:N17	1.297
N17:C18	1.365
C18:C3	1.422
C18:C8	1.411
C1-H19	1.062
C7-H20	1.082
C10-H21	1.092
C11-H22	1.088
C11-H23	1.087
C11-H24	1.087
O14-H25	0.966
C15-H26	1.081

angle	value (degrees)
C1-C2-C3	178.5
C2-C3-C4	121.7
C2-C3-C18	122.5
C4-C3-C18	115.8
C3-C4-F5	118.9
C3-C4-N6	126.3
F5-C4-N6	114.7
C4-N6-C7	118.0
N6-C7-C8	123.0
C7-C8-C9	125.7
C7-C8-C18	117.7
C9-C8-C18	116.6
C8-C9-C10	124.1
C8-C9-C15	115.9